**Conformers (calculated, isolated molecules, atoms numbered as in the SMILES, hydrogens last, from a machine-learned potential, ±0.004 eV)**

**C[C@@H](C[Si](C)(C)[C@@H]1C[C@H]2CNCC[C@H]21)[C@]12CCCN[C@H]1CCC2**

| conformer | shape | ΔE (eV) |
| --- | --- | --- |
| 1 | C1-C2-C3-Si4 -59°; C2-C3-Si4-C5 82°; C3-Si4-C7-C8 178°; C1-C2-C15-C16 180° | 0.000 |
| 2 | C1-C2-C3-Si4 -61°; C2-C3-Si4-C5 -40°; C3-Si4-C7-C8 177°; C1-C2-C15-C16 -175° | 0.017 |
| 3 | C1-C2-C3-Si4 -75°; C2-C3-Si4-C5 72°; C3-Si4-C7-C8 171°; C1-C2-C15-C16 173° | 0.021 |
| 4 | C1-C2-C3-Si4 -67°; C2-C3-Si4-C5 88°; C3-Si4-C7-C8 56°; C1-C2-C15-C16 -74° | 0.093 |
| 5 | C1-C2-C3-Si4 -101°; C2-C3-Si4-C5 -58°; C3-Si4-C7-C8 45°; C1-C2-C15-C16 49° | 0.141 |

**Cc1ccnc2cc(S)nc(S(C)(=O)=O)c12**

| conformer | shape | ΔE (eV) |
| --- | --- | --- |
| 1 | C7-C8-S9-H23 180°; N10-C11-S12-C13 0° | 0.000 |
| 2 | C7-C8-S9-H23 0°; N10-C11-S12-C13 0° | 0.004 |
| 3 | C7-C8-S9-H23 -167°; N10-C11-S12-C13 83° | 0.303 |
| 4 | C7-C8-S9-H23 -179°; N10-C11-S12-C13 105° | 0.340 |

**C=C[C@@]1(CC)C[C@@]2(O)CC[C@@H](N)C[C@@]2(N(CC)[C@@H]2C[C@H]3C[C@H]3N2)C1**

| conformer | shape | ΔE (eV) |
| --- | --- | --- |
| 1 | C1-C2-C3-C4 17°; C2-C3-C4-C5 64°; C6-C7-O8-H35 -128°; C10-C11-N12-H41 -179°; C13-C14-N15-C16 70°; C6 on C7 axial; O8 on C7 equatorial; N12 on C11 equatorial; N15 on C14 axial; C24 on C14 equatorial; hydrogen bond O8-H···N15 2.02 Å | 0.000 |
| 2 | C1-C2-C3-C4 -95°; C2-C3-C4-C5 -54°; C6-C7-O8-H35 -51°; C10-C11-N12-H41 -179°; C13-C14-N15-C16 54°; hydrogen bond O8-H···N23 1.78 Å | 0.111 |
| 3 | C1-C2-C3-C4 -79°; C2-C3-C4-C5 -59°; C6-C7-O8-H35 -129°; C10-C11-N12-H41 -168°; C13-C14-N15-C16 174°; hydrogen bond O8-H···N15 1.97 Å | 0.139 |
| 4 | C1-C2-C3-C4 93°; C2-C3-C4-C5 58°; C6-C7-O8-H35 -168°; C10-C11-N12-H41 59°; C13-C14-N15-C16 176°; hydrogen bond O8-H···N23 1.90 Å | 0.228 |
| 5 | C1-C2-C3-C4 -25°; C2-C3-C4-C5 -61°; C6-C7-O8-H35 -54°; C10-C11-N12-H41 -60°; C13-C14-N15-C16 76°; hydrogen bond O8-H···N23 1.77 Å | 0.232 |

**C=C[C@@]1(CC)C[C@@]2(O)CC[C@@H](N)C[C@]2(N(CC)[C@@H]2C[C@@H]3C[C@@H]3N2)C1**

| conformer | shape | ΔE (eV) |
| --- | --- | --- |
| 1 | C1-C2-C3-C4 -96°; C2-C3-C4-C5 -58°; C6-C7-O8-H35 69°; C10-C11-N12-H41 162°; C13-C14-N15-C16 134°; C6 on C7 equatorial; O8 on C7 axial; N12 on C11 axial; N15 on C14 axial; C24 on C14 equatorial; hydrogen bond N12-H···N23 2.26 Å | 0.000 |
| 2 | C1-C2-C3-C4 -104°; C2-C3-C4-C5 60°; C6-C7-O8-H35 66°; C10-C11-N12-H41 176°; C13-C14-N15-C16 83°; C6 on C7 equatorial; O8 on C7 axial; N12 on C11 axial; N15 on C14 axial; C24 on C14 equatorial | 0.021 |
| 3 | C1-C2-C3-C4 -99°; C2-C3-C4-C5 180°; C6-C7-O8-H35 62°; C10-C11-N12-H41 163°; C13-C14-N15-C16 130°; C6 on C7 equatorial; O8 on C7 axial; N12 on C11 axial; N15 on C14 axial; C24 on C14 equatorial; hydrogen bond N12-H···N23 2.25 Å | 0.078 |
| 4 | C1-C2-C3-C4 -86°; C2-C3-C4-C5 -58°; C6-C7-O8-H35 52°; C10-C11-N12-H41 -58°; C13-C14-N15-C16 -48°; C6 on C7 equatorial; O8 on C7 axial; N12 on C11 axial; N15 on C14 axial; C24 on C14 equatorial | 0.107 |
| 5 | C1-C2-C3-C4 -96°; C2-C3-C4-C5 -56°; C6-C7-O8-H35 167°; C10-C11-N12-H41 -171°; C13-C14-N15-C16 -166° | 0.185 |